Distorted molecules: computed positions (Å) and forces (kcal/mol/Å, ±0.2); atoms in the order of the SMILES, hydrogens last

C#CC/C(Cl)=N/O

Energy above the relaxed shape: 2.8 kcal/mol

atom x y z Fx Fy Fz
C1 -2.258 -0.989 1.227 23.2 4.9 -23.3
C2 -1.455 -0.774 0.332 -37.9 -10.6 43.1
C3 -0.495 -0.517 -0.703 12.1 34.8 -7.1
C4 0.772 0.126 -0.185 -14.7 -64.2 24.7
Cl5 1.702 -0.847 0.941 -5.7 4.7 -5.8
N6 1.131 1.246 -0.556 -4.7 42.8 -25.7
O7 2.297 1.672 -0.013 20.1 12.5 5.5
H8 -2.927 -1.199 2.032 2.3 1.7 -4.8
H9 -0.233 -1.412 -1.207 6.1 -22.6 -10.6
H10 -0.896 0.174 -1.449 -1.0 -1.9 2.1
H11 2.424 2.533 -0.425 0.1 -2.1 1.9

CC(=O)c1ccccn1

Energy above the relaxed shape: 33.7 kcal/mol

atom x y z Fx Fy Fz
C1 2.482 -0.988 0.377 -0.2 0.7 0.3
C2 1.121 -1.366 -0.128 -1.8 -2.8 -1.4
O3 0.866 -2.472 -0.557 0.8 -0.6 0.0
C4 0.048 -0.315 -0.089 15.9 -32.8 -6.1
C5 -1.231 -0.626 -0.545 1.4 -0.5 0.2
C6 -2.205 0.360 -0.499 -20.9 -9.3 -8.8
C7 -1.862 1.611 -0.002 -100.2 -51.6 -44.3
C8 -0.617 1.631 0.350 83.9 251.7 103.8
N9 0.390 0.886 0.391 39.3 -88.3 -17.3
H10 3.144 -1.843 0.284 0.0 0.0 0.0
H11 2.867 -0.140 -0.186 0.1 0.0 -0.1
H12 2.417 -0.663 1.414 0.1 -0.1 0.0
H13 -1.426 -1.619 -0.918 0.3 -0.1 0.1
H14 -3.209 0.158 -0.843 -0.9 -2.9 -1.2
H15 -2.586 2.410 0.053 9.5 2.4 3.4
H16 -0.259 2.787 0.819 -27.2 -65.8 -28.5

COc1ccc(CSCc2ccc(Cl)cc2)cc1

Energy above the relaxed shape: 241.1 kcal/mol

atom x y z Fx Fy Fz
C1 -1.095 -1.508 -3.437 -180.4 -94.9 54.4
O2 0.068 -1.390 -3.007 237.3 94.3 87.3
C3 0.472 -0.263 -2.119 -30.7 -6.4 -22.7
C4 1.924 0.001 -1.918 -250.8 148.6 116.4
C5 2.238 0.943 -0.991 -278.0 -8.1 -45.3
C6 1.097 1.753 -0.354 -35.8 -55.5 -37.9
C7 1.299 2.762 0.685 11.7 75.6 26.1
S8 0.405 2.684 2.369 -20.7 88.3 -56.4
C9 0.721 1.125 2.683 81.3 -186.1 65.2
C10 -0.051 -0.140 2.107 191.2 63.7 -17.3
C11 -1.288 -0.078 2.368 -100.7 -204.9 -149.2
C12 -2.164 -1.127 1.596 130.8 37.8 54.8
C13 -1.502 -2.159 0.925 -229.9 59.8 27.8
Cl14 -2.486 -3.119 -0.076 -2.5 -27.0 -9.0
C15 -0.275 -1.996 0.847 310.3 -125.0 -111.3
C16 0.671 -1.176 1.360 -5.9 75.3 53.0
C17 -0.293 1.486 -0.678 32.8 51.7 22.0
C18 -0.621 0.532 -1.557 68.7 -73.6 -49.8
H19 -1.789 -1.794 -2.496 14.4 -0.8 -30.3
H20 -1.082 -2.459 -3.967 -16.7 11.8 -22.2
H21 -1.708 -0.717 -3.708 -7.4 45.3 -45.5
H22 2.433 -0.599 -2.319 182.5 -187.8 -131.5
H23 2.916 1.320 -0.531 223.6 72.5 96.8
H24 2.304 2.936 1.020 22.9 -21.3 1.8
H25 1.166 3.848 0.345 -18.1 -32.4 2.6
H26 1.840 0.824 2.559 -31.6 20.2 -2.2
H27 0.630 0.788 3.779 -0.3 35.2 -21.7
H28 -1.891 0.477 2.829 -84.9 120.3 92.3
H29 -3.062 -1.111 2.009 -102.0 -8.1 14.4
H30 0.364 -2.839 0.174 -48.1 41.0 32.0
H31 1.875 -1.190 1.268 -79.2 -2.0 -0.5
H32 -1.180 2.075 -0.350 30.0 -3.1 11.0
H33 -1.630 0.303 -1.793 -14.0 -4.5 -5.1

NC(=O)C[N+](=O)[O-]

Energy above the relaxed shape: 33.1 kcal/mol

atom x y z Fx Fy Fz
N1 -0.555 1.418 0.529 129.7 46.3 -129.5
C2 -0.668 0.182 0.817 132.1 -47.4 -117.4
O3 -1.387 -0.229 1.566 -156.9 -96.3 164.8
C4 0.265 -0.985 0.072 -65.5 35.2 12.8
N5 0.623 -0.531 -1.243 107.1 79.9 55.2
O6 0.304 -1.086 -2.197 -55.6 -67.2 -95.1
O7 1.443 0.445 -1.294 -26.9 -13.7 17.7
H8 -0.959 2.063 1.065 -47.0 64.3 57.8
H9 0.319 1.709 -0.020 -45.4 -12.6 23.4
H10 1.112 -1.165 0.678 21.8 -0.4 7.5
H11 -0.379 -1.871 -0.029 6.6 12.0 2.8

O=C(O)C[C@H]1C(=O)NC(=O)[C@H]1CCO

Energy above the relaxed shape: 46.5 kcal/mol

atom x y z Fx Fy Fz
O1 1.843 -0.721 -0.916 22.4 20.4 59.9
C2 2.236 -0.115 0.109 -30.8 -20.6 -96.1
O3 3.336 -0.378 0.738 39.2 -28.2 16.6
C4 1.577 1.114 0.575 12.8 0.8 66.8
C5 0.276 1.361 -0.088 -1.9 127.7 6.8
C6 0.463 1.678 -1.603 -7.9 -61.7 70.1
O7 1.246 2.321 -2.182 46.0 60.4 -26.0
N8 -0.333 0.775 -2.174 -15.4 -12.0 -181.4
C9 -0.969 -0.134 -1.475 7.0 57.4 110.1
O10 -1.660 -1.009 -1.823 -43.5 -72.5 -39.9
C11 -0.842 0.410 -0.028 -37.7 -45.1 29.0
C12 -0.817 -0.637 1.140 69.4 -38.4 -89.2
C13 -2.041 -1.458 1.251 15.2 -28.5 114.1
O14 -2.172 -2.567 0.488 -3.9 5.6 -84.3
H15 3.774 -1.156 0.329 -11.1 13.6 4.7
H16 1.469 1.017 1.728 1.0 5.6 -41.3
H17 2.276 1.965 0.444 -9.1 -11.0 -2.8
H18 -0.033 2.437 0.342 7.6 -50.9 -16.2
H19 -0.332 0.649 -3.267 3.4 12.0 66.6
H20 -1.791 0.937 0.189 7.9 1.6 -13.3
H21 0.019 -1.431 0.840 -29.6 39.5 24.4
H22 -0.544 -0.074 1.990 1.9 4.0 29.8
H23 -2.863 -0.823 1.350 -45.3 23.7 -12.5
H24 -2.015 -1.974 2.255 4.2 25.0 -5.9
H25 -2.162 -2.169 -0.422 -1.8 -28.5 10.1

C=CCC/C(=N/COC(F)(F)F)OC

Energy above the relaxed shape: 132.0 kcal/mol

atom x y z Fx Fy Fz
C1 -1.837 3.109 1.433 -182.6 217.5 64.0
C2 -1.112 2.192 1.139 174.9 -157.8 -154.3
C3 -0.485 2.079 -0.513 73.5 -141.8 145.1
C4 -0.923 0.621 -1.059 -39.0 271.8 -80.5
C5 -0.458 -0.432 -0.535 227.5 -250.2 172.7
N6 0.558 -0.401 0.336 -22.5 -13.5 -11.0
C7 1.191 -1.696 0.796 -70.8 15.5 -0.3
O8 2.265 -1.385 1.670 -61.9 -6.6 75.8
C9 3.420 -1.294 1.200 87.6 32.1 -104.8
F10 4.408 -1.076 2.047 -22.9 20.6 18.7
F11 3.892 -2.336 0.495 -14.9 -29.6 -3.6
F12 3.438 -0.300 0.174 6.8 -9.8 36.9
O13 -0.695 -1.719 -0.943 -56.2 25.6 -14.6
C14 -1.786 -1.777 -1.962 11.6 58.6 90.8
H15 -2.326 3.297 2.478 26.3 -10.1 -43.8
H16 -2.189 3.934 0.635 18.2 -45.2 41.2
H17 -0.571 1.427 1.628 -5.9 -12.9 27.2
H18 0.688 2.024 -0.363 -55.1 6.2 -8.1
H19 -0.747 2.939 -0.897 -41.5 86.9 -68.4
H20 -1.905 0.655 -0.988 -118.0 1.5 16.4
H21 -0.887 0.643 -2.095 19.6 -3.3 -53.6
H22 1.671 -2.271 0.043 -8.0 -10.8 -26.8
H23 0.364 -2.348 1.341 48.5 31.2 -17.9
H24 -2.745 -1.359 -1.554 26.0 1.0 -20.1
H25 -1.257 -1.387 -2.745 -2.5 31.7 -61.3
H26 -1.870 -2.751 -2.048 -18.8 -108.8 -19.6

C=C[C@H](O)OC(=O)CB(O)O

Energy above the relaxed shape: 8.8 kcal/mol

atom x y z Fx Fy Fz
C1 2.047 0.612 -3.258 -16.4 -17.5 -7.1
C2 0.880 0.208 -2.703 24.8 -12.6 -36.9
C3 0.311 0.820 -1.488 -34.4 -16.7 -5.0
O4 1.165 1.678 -0.916 1.3 41.3 53.3
O5 -0.050 -0.317 -0.611 4.9 1.8 -0.3
C6 -0.737 0.029 0.479 12.2 -21.9 -3.3
O7 -1.000 1.186 0.725 -8.1 6.3 10.3
C8 -1.067 -1.186 1.344 -24.0 76.9 11.9
B9 -0.895 -0.845 2.902 17.2 -56.9 1.0
O10 -0.641 -1.896 3.783 -3.5 -8.8 -19.5
O11 -0.947 0.381 3.399 0.4 -2.4 26.9
H12 2.427 0.121 -4.193 -9.6 15.1 26.0
H13 2.606 1.418 -2.795 1.1 -4.1 -4.3
H14 0.301 -0.600 -3.197 7.9 15.5 14.0
H15 -0.654 1.282 -1.699 -1.8 2.6 -1.8
H16 0.680 2.172 -0.172 20.7 -27.6 -39.5
H17 -2.133 -1.316 1.202 -10.0 -5.0 -1.1
H18 -0.580 -2.005 0.960 26.1 -43.8 -14.3
H19 -0.568 -2.788 3.369 -3.8 34.4 10.6
H20 -1.083 1.005 2.708 -4.9 23.3 -21.2

CP(C)/C=C/C=C\C=C\c1ccc([N+](=O)[O-])cc1

Energy above the relaxed shape: 80.6 kcal/mol

atom x y z Fx Fy Fz
C1 -1.006 -5.387 -2.286 3.3 54.0 -13.1
P2 0.304 -4.056 -2.070 10.2 -43.5 14.6
C3 1.795 -5.237 -1.752 -50.8 13.0 4.8
C4 -0.013 -3.789 -0.335 -4.6 142.4 -30.7
C5 -0.133 -2.440 0.047 1.7 -76.2 78.4
C6 -0.331 -2.086 1.531 4.0 -47.4 -85.3
C7 -0.415 -0.845 1.961 -11.9 -2.4 109.7
C8 -0.268 0.303 1.257 -14.0 162.8 65.9
C9 -0.372 1.672 1.894 12.9 -172.1 -83.9
C10 -0.245 2.834 1.136 -18.6 83.6 233.8
C11 -0.252 4.089 2.055 17.4 0.2 -158.7
C12 -0.074 5.328 1.362 -16.3 -38.9 168.8
C13 0.030 5.361 0.051 15.1 57.7 -66.7
N14 0.242 6.677 -0.570 -22.9 27.6 34.9
O15 0.171 7.621 0.223 9.0 -0.5 -12.0
O16 0.352 6.804 -1.763 8.0 -9.5 -19.7
C17 -0.021 4.310 -0.741 5.9 -90.2 -36.2
C18 -0.145 3.016 -0.102 17.8 -10.8 -244.2
H19 -1.993 -4.933 -2.330 -0.3 2.5 6.5
H20 -0.952 -6.121 -1.558 1.2 -29.7 37.0
H21 -0.869 -5.837 -3.215 7.7 -19.7 -39.1
H22 1.941 -5.665 -2.694 16.7 -17.8 -34.6
H23 2.645 -4.676 -1.439 12.8 5.9 7.5
H24 1.500 -6.048 -1.076 4.5 9.3 2.9
H25 -0.124 -4.481 0.396 -6.6 -53.9 44.1
H26 0.020 -1.632 -0.596 2.0 19.9 -28.5
H27 -0.465 -2.912 2.191 -0.4 -10.0 9.0
H28 -0.583 -0.699 3.094 5.1 -6.4 -41.0
H29 -0.115 0.305 0.254 11.4 -3.9 -65.1
H30 -0.535 1.591 2.913 -6.2 14.3 42.8
H31 -0.279 4.010 3.070 -4.4 -4.7 58.4
H32 -0.012 6.209 2.023 -0.8 -8.9 -21.7
H33 0.134 4.394 -1.831 -6.2 -1.2 20.2
H34 -0.122 2.066 -0.847 -2.7 54.4 40.9